## Computed enthalpies of homolysis of O=C1CC1C1CC1 (isolated molecules, 298.15 K, some bonds left out, from a machine-learned potential, ±1.8 kJ/mol)

| bond | radicals formed | enthalpy of homolysis (kJ/mol) |
| --- | --- | --- |
| C-H | O=C1CC1C1[CH]C1 + [H] (hydrogen atom) | 456 |
| C-H | O=C1CC1[C]1CC1 + [H] (hydrogen atom) | 434 |
| C-H | O=C1C[C]1C1CC1 + [H] (hydrogen atom) | 393 |